Calculated bonds broken and formed (isolated molecules, 298.15 K, bond dissociation enthalpies in kJ/mol, from a machine-learned potential, ±2 kJ/mol):

COC1CC1C(N)=O + N → NN + COC1CC1C=O: ΔH 216.4 kJ/mol
  broken: N-C in COC1CC1C(N)=O 412.6, N-H in N 448.6
  formed: N-N in NN 273.5, C-H in COC1CC1C=O 371.3